## Bond dissociation enthalpies, computed (gas phase, 298.15 K, machine-learned potential, ±0.5 kcal/mol)

### C#Cc1nccc(C2CC2)n1

bond: radicals formed; bond dissociation enthalpy (kcal/mol)
- C-H: C#Cc1nccc([C]2CC2)n1 + [H]; 102.6
- C-H: C#Cc1n[c]cc(C2CC2)n1 + [H]; 106.9
- C-H: C#Cc1nccc(C2[CH]C2)n1 + [H]; 110.6
- C-C: C#Cc1n[c]ccn1 + [CH]1CC1; 112.0
- C-H: C#Cc1nc[c]c(C2CC2)n1 + [H]; 114.5
- C-C: [C]#C + [c]1nccc(C2CC2)n1; 132.7
- C-H: [C]#Cc1nccc(C2CC2)n1 + [H]; 133.7

### C#Cc1nccc(C=O)n1

- C-C: C#Cc1n[c]ccn1 + [CH]=O; 91.7
- C-H: C#Cc1nccc([C]=O)n1 + [H]; 94.1
- C-H: C#Cc1n[c]cc(C=O)n1 + [H]; 107.5
- C-H: C#Cc1nc[c]c(C=O)n1 + [H]; 116.7
- C-C: [C]#C + O=Cc1ccn[c]n1; 133.3
- C-H: [C]#Cc1nccc(C=O)n1 + [H]; 134.1

### C#Cc1nccc(Cl)n1

- C-Cl: C#Cc1n[c]ccn1 + [Cl]; 91.9
- C-H: C#Cc1n[c]cc(Cl)n1 + [H]; 107.7
- C-H: C#Cc1nc[c]c(Cl)n1 + [H]; 116.1
- C-C: [C]#C + Clc1ccn[c]n1; 133.3
- C-H: [C]#Cc1nccc(Cl)n1 + [H]; 134.1